# Enthalpies of isomers of C7H15FOSi, computed (gas phase, 298.15 K, ±0.009 eV)

isomer	relative enthalpy (eV)
C[Si](C)(C)[C@H](F)C[C@H]1CO1	0.000
C[Si](C)(C)[C@H](F)C[C@@H]1CO1	0.020